# Geometry, computed (isolated molecules, Å, at the energy minimum)

28
C10H10N4O3S
C -1.915 1.626 0.238
H 2.973 -2.334 0.129
H 1.030 1.401 -2.836
C -1.224 1.573 -1.110
H -1.255 -2.823 2.815
C 0.194 2.193 -1.000
H 0.051 -2.822 1.689
N 0.953 -2.428 -0.144
N -0.148 -1.821 -0.612
C 1.246 -0.000 -1.254
O -0.434 -0.872 4.380
H 0.499 2.226 0.048
H 0.165 3.222 -1.353
H 2.250 1.831 -1.633
H -1.843 2.175 -1.774
O 1.454 -0.866 2.754
H -2.113 -0.419 -1.380
H -1.165 0.171 -2.737
C 2.117 -1.810 -0.272
C -0.010 -0.630 -1.160
C -1.205 0.120 -1.646
O -2.879 2.320 0.464
C 1.261 1.400 -1.768
C -0.779 0.012 2.036
N -0.311 -2.544 2.598
C -1.331 0.766 1.267
N 2.334 -0.602 -0.816
S 0.086 -1.066 3.076

Structure: NS(=O)(=O)C#CC(=O)[C@H]1CCc2ncnnc2C1